Geometry (calculated, isolated molecules, Å, at the energy minimum)

33
C14H16FNO
O -0.91 -1.72 -0.98
H 2.91 -1.60 -0.48
C 3.51 -1.25 0.37
C 1.70 -0.73 1.87
C 2.88 -1.69 1.69
C 2.07 0.56 1.06
C -1.13 -0.65 -0.45
C -4.34 0.19 -2.23
H 0.67 -1.96 0.59
H 2.08 1.44 1.70
C 0.96 0.68 0.02
H -5.03 -0.32 -2.89
H 3.61 0.78 -0.50
C -2.57 1.49 -0.56
C -2.30 0.16 -0.91
C -0.19 -0.15 0.62
H 0.69 1.72 -0.20
C -4.57 1.52 -1.86
H 3.60 -1.55 2.50
C -3.21 -0.46 -1.77
H 2.56 -2.73 1.70
H 4.24 0.62 1.14
H -3.01 -1.49 -2.04
H -3.83 3.19 -0.72
H -5.45 2.04 -2.22
F -1.73 2.17 0.24
H -0.74 0.45 1.35
H 1.27 0.20 -0.92
C 3.46 0.28 0.46
H 1.53 -0.50 2.92
N 0.46 -1.26 1.30
H 4.52 -1.63 0.22
C -3.68 2.17 -1.02
SMILES: O=C(c1ccccc1F)[C@@H]1C[C@@H]2CCC[C@@H]2N1

29
C10H9N5O4S
C 0.67 0.80 -0.16
N -2.05 -0.25 0.24
O 1.68 1.45 -0.32
H 0.66 0.57 3.58
C -0.44 -1.40 -3.09
H 1.55 -1.63 0.22
H 0.90 2.72 1.42
N -2.98 -0.26 2.50
H -1.00 -1.30 -4.01
H -0.50 2.40 2.45
H 2.67 1.03 1.68
N -0.14 1.01 0.94
N -1.85 0.37 2.45
H 1.65 2.03 3.64
C 0.16 -2.60 -2.72
O -0.96 1.86 -1.82
C 0.35 1.95 1.96
S -3.35 -0.83 1.00
C -1.33 0.36 1.17
C 1.24 1.27 2.98
C 0.99 -1.57 -0.71
C 0.39 -0.36 -1.06
C 0.87 -2.68 -1.53
C -0.31 -0.30 -2.25
H 0.07 -3.46 -3.37
H 1.33 -3.61 -1.24
N -0.99 0.94 -2.62
O 2.27 0.50 2.38
O -1.56 0.98 -3.70
SMILES: O=C(c1ccccc1[N+](=O)[O-])N(CCO)c1nnsn1

26
C13H10FNO
C 1.69 0.24 3.29
C -0.63 -0.15 2.90
H -1.59 -0.57 3.20
C -0.64 0.29 -1.55
H 1.00 0.85 -2.80
C 1.73 0.92 2.09
C -1.55 -0.71 -1.21
F -0.63 2.65 -1.76
C -0.66 1.62 -0.84
C 0.34 -1.15 -3.20
C -1.50 -1.93 -1.87
H -2.21 -2.71 -1.61
C -0.56 -2.16 -2.86
C 0.31 0.07 -2.54
H 0.41 -0.84 4.65
C 0.56 1.01 1.35
H -2.27 -0.53 -0.42
H -1.56 1.73 -0.24
O 1.55 2.38 -0.31
N -0.61 0.49 1.74
C 0.49 -0.31 3.71
H 2.64 1.37 1.70
H -0.53 -3.11 -3.38
H 1.08 -1.33 -3.98
C 0.58 1.75 0.04
H 2.58 0.14 3.90
SMILES: O=C(c1ccccn1)[C@@H](F)c1ccccc1

45
C18H25NO
C -3.90 -0.54 3.10
H -5.29 -1.21 4.59
H 2.11 -0.09 -1.47
H 0.53 -1.31 -1.58
H 0.99 0.06 -3.67
C -1.80 -1.44 3.10
C -3.36 -2.17 4.75
H -0.44 -2.60 0.18
C -0.17 -0.74 1.22
H -0.20 1.32 -3.97
H -0.73 0.19 1.30
H 1.76 -0.40 2.04
C 1.66 0.91 0.36
H 0.27 2.30 -1.74
C -0.42 -1.50 2.50
C 1.78 0.91 -1.17
C -0.50 -1.07 -1.32
H 3.80 1.66 -1.09
H -1.54 0.62 -2.21
H 2.59 2.90 -1.36
C -0.80 -1.58 0.09
N -2.68 -0.60 2.55
H -1.88 -1.60 0.25
H -4.59 0.15 2.63
C 1.32 -0.42 1.04
C 1.84 2.03 -3.92
H -3.63 -2.78 5.61
C 3.12 1.79 -3.13
C 0.49 1.24 -1.93
H -1.11 0.85 -0.55
O 0.43 -2.18 3.03
H -1.12 -1.63 -2.02
C 0.73 1.10 -3.44
H 1.52 3.06 -3.78
C -0.74 0.44 -1.49
C -4.28 -1.30 4.19
H 1.82 -1.24 0.52
H -1.33 -2.90 4.59
H 3.89 2.50 -3.43
H 3.51 0.79 -3.37
C -2.09 -2.24 4.20
H 0.94 1.68 0.67
H 2.01 1.89 -4.98
H 2.62 1.23 0.75
C 2.88 1.88 -1.63
SMILES: O=C(c1ccccn1)[C@@H]1CCC[C@@H]2CCCC[C@H]2CC1